Bond lengths and angles (computed, gas phase, atoms numbered as in the SMILES, hydrogens last):

**N#CCc1ccc(C#N)s1**

bond: length (Å)
- N1#C2: 1.155
- C2-C3: 1.462
- C3-C4: 1.504
- C4:C5: 1.367
- C5:C6: 1.417
- C6:C7: 1.370
- C7-C8: 1.419
- C8#N9: 1.159
- C7:S10: 1.723
- S10:C4: 1.716
- C3-H11: 1.091
- C3-H12: 1.090
- C5-H13: 1.079
- C6-H14: 1.078

angle: value (degrees)
- N1-C2-C3: 178.7
- C2-C3-C4: 111.2
- C3-C4-C5: 128.2
- C3-C4-S10: 119.9
- C5-C4-S10: 111.9
- C4-C5-C6: 112.7
- C5-C6-C7: 112.2
- C6-C7-C8: 127.5
- C6-C7-S10: 111.8
- C8-C7-S10: 120.7
- C7-C8-N9: 179.4
- C7-S10-C4: 91.4

**N#CCc1ccc(C2CC2)s1**

bond: length (Å)
- N1#C2: 1.156
- C2-C3: 1.467
- C3-C4: 1.500
- C4:C5: 1.364
- C5:C6: 1.423
- C6:C7: 1.366
- C7-C8: 1.477
- C8-C9: 1.503
- C9-C10: 1.501
- C7:S11: 1.727
- S11:C4: 1.720
- C10-C8: 1.508
- C3-H12: 1.090
- C3-H13: 1.089
- C5-H14: 1.080
- C6-H15: 1.079
- C8-H16: 1.082
- C9-H17: 1.079
- C9-H18: 1.079
- C10-H19: 1.079
- C10-H20: 1.079

angle: value (degrees)
- N1-C2-C3: 179.5
- C2-C3-C4: 112.8
- C3-C4-C5: 127.1
- C3-C4-S11: 121.8
- C5-C4-S11: 111.1
- C4-C5-C6: 112.8
- C5-C6-C7: 113.1
- C6-C7-C8: 129.1
- C6-C7-S11: 110.6
- C8-C7-S11: 120.2
- C7-C8-C9: 119.3
- C7-C8-C10: 119.4
- C9-C8-C10: 59.8
- C8-C9-C10: 60.3

**N#CCc1ccc([C@@H]2CO2)s1**

bond: length (Å)
- N1#C2: 1.156
- C2-C3: 1.467
- C3-C4: 1.501
- C4:C5: 1.365
- C5:C6: 1.422
- C6:C7: 1.366
- C7-C8: 1.473
- C8-C9: 1.467
- C9-O10: 1.430
- C7:S11: 1.721
- S11:C4: 1.721
- O10-C8: 1.428
- C3-H12: 1.089
- C3-H13: 1.091
- C5-H14: 1.080
- C6-H15: 1.080
- C8-H16: 1.084
- C9-H17: 1.083
- C9-H18: 1.082

angle: value (degrees)
- N1-C2-C3: 179.5
- C2-C3-C4: 112.9
- C3-C4-C5: 127.0
- C3-C4-S11: 121.4
- C5-C4-S11: 111.6
- C4-C5-C6: 112.6
- C5-C6-C7: 112.6
- C6-C7-C8: 127.7
- C6-C7-S11: 111.5
- C8-C7-S11: 120.7
- C7-C8-C9: 122.1
- C7-C8-O10: 116.3
- C9-C8-O10: 59.2
- C8-C9-O10: 59.1

**N#CCc1ccc(CCO)s1**

bond: length (Å)
- N1#C2: 1.155
- C2-C3: 1.462
- C3-C4: 1.503
- C4:C5: 1.363
- C5:C6: 1.424
- C6:C7: 1.365
- C7-C8: 1.496
- C8-C9: 1.527
- C9-O10: 1.415
- C7:S11: 1.728
- S11:C4: 1.722
- C3-H12: 1.091
- C3-H13: 1.091
- C5-H14: 1.080
- C6-H15: 1.080
- C8-H16: 1.090
- C8-H17: 1.091
- C9-H18: 1.088
- C9-H19: 1.093
- O10-H20: 0.960

angle: value (degrees)
- N1-C2-C3: 179.0
- C2-C3-C4: 111.3
- C3-C4-C5: 128.7
- C3-C4-S11: 120.2
- C5-C4-S11: 111.1
- C4-C5-C6: 112.6
- C5-C6-C7: 113.5
- C6-C7-C8: 128.3
- C6-C7-S11: 110.3
- C8-C7-S11: 121.3
- C7-C8-C9: 112.8
- C8-C9-O10: 112.7
- C7-S11-C4: 92.5

**N#CCc1ccc(N)s1**

bond: length (Å)
- N1#C2: 1.156
- C2-C3: 1.462
- C3-C4: 1.501
- C4:C5: 1.359
- C5:C6: 1.427
- C6:C7: 1.363
- C7-N8: 1.396
- C7:S9: 1.731
- S9:C4: 1.731
- C3-H10: 1.091
- C3-H11: 1.091
- C5-H12: 1.080
- C6-H13: 1.079
- N8-H14: 1.008
- N8-H15: 1.008

angle: value (degrees)
- N1-C2-C3: 179.2
- C2-C3-C4: 111.2
- C3-C4-C5: 129.2
- C3-C4-S9: 119.8
- C5-C4-S9: 111.1
- C4-C5-C6: 113.2
- C5-C6-C7: 112.6
- C6-C7-N8: 129.1
- C6-C7-S9: 111.3
- N8-C7-S9: 119.4
- C7-S9-C4: 91.8

**N#CCc1ccc([SiH3])s1**

bond: length (Å)
- N1#C2: 1.156
- C2-C3: 1.467
- C3-C4: 1.501
- C4:C5: 1.367
- C5:C6: 1.420
- C6:C7: 1.375
- C7-Si8: 1.855
- C7:S9: 1.720
- S9:C4: 1.716
- C3-H10: 1.089
- C3-H11: 1.090
- C5-H12: 1.080
- C6-H13: 1.080
- Si8-H14: 1.474
- Si8-H15: 1.475
- Si8-H16: 1.474

angle: value (degrees)
- N1-C2-C3: 179.7
- C2-C3-C4: 112.8
- C3-C4-C5: 127.1
- C3-C4-S9: 121.9
- C5-C4-S9: 111.0
- C4-C5-C6: 112.5
- C5-C6-C7: 113.6
- C6-C7-Si8: 126.9
- C6-C7-S9: 109.9
- Si8-C7-S9: 123.2
- C7-S9-C4: 93.0